# Calculated bond lengths and angles (isolated molecules, atoms numbered as in the SMILES, hydrogens last)

## CC(=O)N[C@@H](O)[C@@H](O)CS

bond	length (Å)
C1-C2	1.506
C2=O3	1.227
C2-N4	1.352
N4-C5	1.462
C5-O6	1.397
C5-C7	1.540
C7-O8	1.411
C7-C9	1.520
C9-S10	1.814
C1-H11	1.088
C1-H12	1.087
C1-H13	1.087
N4-H14	1.004
C5-H15	1.087
O6-H16	0.967
C7-H17	1.092
O8-H18	0.976
C9-H19	1.087
C9-H20	1.089
S10-H21	1.338

angle	value (degrees)
C1-C2-O3	120.7
C1-C2-N4	116.1
O3-C2-N4	123.2
C2-N4-C5	125.7
N4-C5-O6	111.9
N4-C5-C7	114.6
O6-C5-C7	109.3
C5-C7-O8	110.9
C5-C7-C9	114.1
O8-C7-C9	111.2
C7-C9-S10	113.8

## CC(C)[C@@H](O)[C@H](O)Cc1ccco1

bond	length (Å)
C1-C2	1.525
C2-C3	1.524
C2-C4	1.531
C4-O5	1.420
C4-C6	1.524
C6-O7	1.423
C6-C8	1.529
C8-C9	1.484
C9:C10	1.356
C10:C11	1.434
C11:C12	1.351
C12:O13	1.365
O13:C9	1.372
C1-H14	1.090
C1-H15	1.088
C1-H16	1.093
C2-H17	1.093
C3-H18	1.090
C3-H19	1.092
C3-H20	1.087
C4-H21	1.094
O5-H22	0.963
C6-H23	1.094
O7-H24	0.962
C8-H25	1.090
C8-H26	1.090
C10-H27	1.076
C11-H28	1.075
C12-H29	1.074

angle	value (degrees)
C1-C2-C3	110.3
C1-C2-C4	112.2
C3-C2-C4	109.7
C2-C4-O5	110.9
C2-C4-C6	113.6
O5-C4-C6	109.3
C4-C6-O7	105.7
C4-C6-C8	111.4
O7-C6-C8	111.7
C6-C8-C9	112.9
C8-C9-C10	133.9
C8-C9-O13	116.5
C10-C9-O13	109.6
C9-C10-C11	106.8